Calculated conformers (gas phase, atoms numbered as in the SMILES, hydrogens last, from a machine-learned potential, ±0.1 kcal/mol)

C=Cc1cccc(/C=C\CC)c1:

conformer,shape,ΔE (kcal/mol)
1,C1-C2-C3-C4 -178°; C6-C7-C8-C9 139°; C8-C9-C10-C11 111°,0.00
2,C1-C2-C3-C4 178°; C6-C7-C8-C9 142°; C8-C9-C10-C11 -137°,0.14
3,C1-C2-C3-C4 1°; C6-C7-C8-C9 -41°; C8-C9-C10-C11 111°,0.26
4,C1-C2-C3-C4 174°; C6-C7-C8-C9 -42°; C8-C9-C10-C11 111°,0.29

CC(C)c1ncccc1O:

conformer,shape,ΔE (kcal/mol)
1,C1-C2-C4-N5 95°; C8-C9-O10-H21 180°,0.00
2,C1-C2-C4-N5 -117°; C8-C9-O10-H21 0°,1.35

CC#CCC(=S)OCNC(C)=O:

conformer,shape,ΔE (kcal/mol)
1,C3-C4-C5-S6 -104°; C4-C5-O7-C8 -177°; C5-O7-C8-N9 72°; O7-C8-N9-C10 87°; C8-N9-C10-C11 -176°,0.00
2,C3-C4-C5-S6 108°; C4-C5-O7-C8 176°; C5-O7-C8-N9 73°; O7-C8-N9-C10 88°; C8-N9-C10-C11 -177°,0.08
3,C3-C4-C5-S6 117°; C4-C5-O7-C8 -179°; C5-O7-C8-N9 -179°; O7-C8-N9-C10 -85°; C8-N9-C10-C11 175°,2.16
4,C3-C4-C5-S6 118°; C4-C5-O7-C8 173°; C5-O7-C8-N9 -171°; O7-C8-N9-C10 70°; C8-N9-C10-C11 13°,2.40
5,C3-C4-C5-S6 -108°; C4-C5-O7-C8 -178°; C5-O7-C8-N9 -176°; O7-C8-N9-C10 77°; C8-N9-C10-C11 14°,3.24

C[S@@](=O)CC(=O)C(=O)CCCO:

conformer,shape,ΔE (kcal/mol)
1,C1-S2-C4-C5 -55°; S2-C4-C5-O6 96°; C4-C5-C7-O8 -14°; C5-C7-C9-C10 -119°; C7-C9-C10-C11 77°; hydrogen bond O12-H···O3 1.85 Å,0.00
2,C1-S2-C4-C5 -89°; S2-C4-C5-O6 -96°; C4-C5-C7-O8 18°; C5-C7-C9-C10 57°; C7-C9-C10-C11 62°; hydrogen bond O12-H···O3 1.84 Å,0.25
3,C1-S2-C4-C5 -170°; S2-C4-C5-O6 -80°; C4-C5-C7-O8 32°; C5-C7-C9-C10 68°; C7-C9-C10-C11 68°; hydrogen bond O12-H···O3 2.09 Å,4.19
4,C1-S2-C4-C5 -74°; S2-C4-C5-O6 95°; C4-C5-C7-O8 -34°; C5-C7-C9-C10 176°; C7-C9-C10-C11 -74°,4.79
5,C1-S2-C4-C5 92°; S2-C4-C5-O6 89°; C4-C5-C7-O8 -10°; C5-C7-C9-C10 -60°; C7-C9-C10-C11 -50°,4.93

C=C(/C=C/C(N)=O)Oc1ccccc1:

conformer,shape,ΔE (kcal/mol)
1,C1-C2-C3-C4 -180°; C3-C4-C5-N6 -179°; C4-C5-N6-H19 7°; C1-C2-O8-C9 0°; C2-O8-C9-C10 -91°,0.00
2,C1-C2-C3-C4 175°; C3-C4-C5-N6 -179°; C4-C5-N6-H19 6°; C1-C2-O8-C9 110°; C2-O8-C9-C10 -14°,0.94

C=CC=C=CC(=C)C:

conformer,shape,ΔE (kcal/mol)
1,C1-C2-C3-C4 180°; C4-C5-C6-C7 -180°,0.00
2,C1-C2-C3-C4 8°; C4-C5-C6-C7 -179°,2.21
3,C1-C2-C3-C4 180°; C4-C5-C6-C7 -7°,3.01
4,C1-C2-C3-C4 -6°; C4-C5-C6-C7 -6°,5.25
5,C1-C2-C3-C4 5°; C4-C5-C6-C7 1°,5.31